Distorted molecules, computed positions (Å), relaxed positions (Å), forces (eV/Å, ±0.009) and work on the way back, half of force times distance (eV). Atoms in the order of the SMILES, hydrogens last

COc1ccc([C@@H]2O[C@H]2OC(F)(F)F)cc1

atom x y z x0 y0 z0 Fx Fy Fz work
C1 3.705 0.383 2.811 3.681 0.380 2.838 -4.459 -3.922 -3.828 0.008
O2 2.388 1.022 2.952 2.426 1.027 2.940 -0.315 0.975 -0.022 -0.003
C3 1.278 0.818 2.005 1.460 0.639 2.070 40.165 -17.495 -3.740 5.099
C4 0.292 1.178 2.126 0.228 1.282 2.205 -30.003 17.169 9.747 2.238
C5 -0.772 1.029 1.440 -0.822 0.947 1.371 -6.408 -3.633 -8.449 0.601
C6 -0.556 -0.035 0.167 -0.663 -0.024 0.378 -3.498 4.824 6.900 0.942
C7 -1.765 -0.417 -0.537 -1.791 -0.342 -0.525 -2.989 3.176 0.567 0.161
O8 -1.700 -1.549 -1.278 -1.736 -1.606 -1.235 -0.797 -2.365 -1.108 0.058
C9 -1.699 -0.334 -1.989 -1.639 -0.423 -1.969 -0.689 0.051 -1.762 -0.041
O10 -2.853 0.016 -2.829 -2.759 -0.089 -2.741 2.160 -2.393 2.243 0.326
C11 -2.722 -0.614 -4.097 -2.693 -0.483 -4.030 2.685 9.530 4.092 0.800
F12 -2.485 -1.785 -4.103 -2.468 -1.789 -4.151 1.266 -6.319 -0.496 0.035
F13 -3.774 -0.237 -4.628 -3.841 -0.191 -4.606 -3.612 0.121 -3.471 0.086
F14 -1.645 0.155 -4.611 -1.716 0.143 -4.692 -0.751 -1.756 -0.948 0.076
C15 0.594 -0.674 0.380 0.563 -0.661 0.253 2.515 -4.081 -4.923 0.247
C16 1.656 -0.291 1.130 1.628 -0.338 1.091 0.919 0.114 0.455 -0.024
H17 4.286 0.773 3.504 4.300 0.806 3.619 2.532 2.051 3.092 0.229
H18 3.623 -0.784 2.994 3.583 -0.695 2.997 0.029 2.198 -0.172 0.097
H19 4.112 0.464 1.782 4.140 0.563 1.866 -0.189 0.356 0.663 0.043
H20 0.139 1.942 2.939 0.116 2.030 2.976 0.325 -0.647 -0.264 -0.037
H21 -1.762 1.575 1.582 -1.776 1.443 1.488 1.622 -0.956 -0.202 0.061
H22 -2.893 -0.074 -0.137 -2.785 -0.095 -0.169 3.224 -1.087 -0.596 0.195
H23 -0.734 -0.234 -2.477 -0.693 -0.234 -2.462 -0.306 0.616 -0.152 -0.007
H24 0.874 -1.505 -0.402 0.686 -1.436 -0.492 -0.917 1.158 1.541 0.057
H25 2.646 -0.973 1.000 2.567 -0.855 0.975 -2.511 2.313 0.835 0.225

Sum of the work: 11.471 eV. Energy above the relaxed shape: 10.263 eV

O=C(C[C@@H]1CO1)O/N=C\OC(F)(F)F

atom x y z x0 y0 z0 Fx Fy Fz work
O1 -1.565 1.012 0.844 -1.671 1.014 0.929 -9.449 5.120 2.914 0.630
C2 -0.524 0.673 0.669 -0.581 0.634 0.637 4.883 -3.463 -1.272 -0.051
C3 0.745 1.267 1.064 0.727 1.306 0.960 1.443 3.937 -1.539 0.144
C4 0.551 2.668 1.831 0.515 2.555 1.763 1.079 -7.796 2.713 0.329
C5 0.298 3.767 1.150 0.404 3.854 1.114 0.912 4.256 -3.375 0.294
O6 1.567 3.657 1.831 1.618 3.460 1.765 0.801 -1.454 -0.047 0.165
O7 -0.386 -0.437 -0.058 -0.310 -0.520 -0.064 1.749 -4.451 -2.528 0.259
N8 -1.602 -1.224 -0.398 -1.481 -1.196 -0.428 0.141 2.219 1.601 0.016
C9 -1.373 -2.315 -0.956 -1.196 -2.257 -1.057 7.428 2.594 0.072 0.729
O10 0.118 -2.593 -1.306 0.083 -2.654 -1.322 -3.033 -1.144 -0.803 0.094
C11 0.261 -3.753 -2.104 0.199 -3.816 -2.020 -8.554 0.754 6.096 0.497
F12 -0.336 -4.840 -1.376 -0.350 -4.836 -1.368 0.505 0.990 -0.167 -0.002
F13 1.383 -4.021 -2.270 1.479 -4.051 -2.192 9.647 -1.565 -1.244 0.438
F14 -0.397 -3.778 -3.179 -0.395 -3.737 -3.207 -1.924 1.026 -3.200 0.064
H15 1.504 0.650 1.432 1.357 0.598 1.499 0.606 -1.221 1.226 0.028
H16 1.220 1.557 0.095 1.243 1.541 0.030 -0.306 -0.055 0.341 -0.014
H17 0.121 2.448 2.789 0.040 2.424 2.727 -0.282 0.405 0.404 -0.006
H18 0.467 3.874 0.119 0.464 3.910 0.034 -0.329 -0.341 -1.372 0.053
H19 -0.104 4.567 1.588 -0.140 4.650 1.604 -2.705 2.688 1.276 0.170
H20 -2.052 -2.970 -1.273 -2.008 -2.878 -1.405 -2.613 -2.501 -1.097 -0.100

Sum of the work: 3.737 eV. Energy above the relaxed shape: 3.727 eV